Bond strengths, computed (isolated molecules, 298.15 K, some bonds left out, from a machine-learned potential, ±2 kJ/mol)

C#Cc1c[nH]c(S(C)(=O)=O)n1

bond: radicals formed, bond dissociation enthalpy (kJ/mol)
C-C: [C]#C + CS(=O)(=O)c1n[c]c[nH]1, 597
C-H: [C]#Cc1c[nH]c(S(C)(=O)=O)n1 + hydrogen atom ([H]), 540
C-H: C#Cc1[c][nH]c(S(C)(=O)=O)n1 + hydrogen atom ([H]), 509
C-H: C#Cc1c[nH]c(S([CH2])(=O)=O)n1 + hydrogen atom ([H]), 432
N-H: C#CC1=C[N]C(S(C)(=O)=O)=N1 + hydrogen atom ([H]), 403
C-S: C#Cc1c[nH][c]n1 + C[S](=O)=O, 349
C-S: C#Cc1c[nH]c([S](=O)=O)n1 + methyl radical ([CH3]), 306

CS(=O)COB(O)O

B-O: CS(=O)CO[B]O + hydroxyl radical ([OH]), 624
O-H: CS(=O)COB([O])O + hydrogen atom ([H]), 498
C-H: [CH2]S(=O)COB(O)O + hydrogen atom ([H]), 430
C-O: [CH2]S(C)=O + [O]B(O)O, 409
C-H: CS(=O)[CH]OB(O)O + hydrogen atom ([H]), 400
C-S: methyl radical ([CH3]) + O=[S]COB(O)O, 245
C-S: C[S]=O + [CH2]OB(O)O, 223